Heats of reaction, computed (gas phase, 298.15 K, machine-learned potential, ±0.6 kcal/mol)

reaction	ΔH (kcal/mol)
C#CCCC(=O)ON=C + hydrogen ([H][H]) → C#CCCC(=O)ONC	-21.7
C=CCCC(=O)ON=C + hydrogen ([H][H]) → C=NOC(=O)CCCC	-30.3
C=NOC(=O)CC#CC + chlorine (ClCl) → C=NOC(=O)CC#CCCl + hydrogen chloride (Cl)	-24.2
C=NOC(=O)CC#N + methane (C) → C=NOC=O + CCC#N	2.5
C=NOC(=O)CC(=O)O + methylamine (CN) → C=NOC(=O)CC(=O)NC + water (O)	-9.5
C=NOC(=O)CC(C)=O + hydroxylamine (NO) → C=NOC(=O)CC(C)=NO + water (O)	-11.2
C=NOC(=O)CC(N)=O + hydrogen ([H][H]) → CNOC(=O)CC(N)=O	-21.7
C=NOC(=O)CC1CO1 + hydrogen ([H][H]) → CNOC(=O)CC1CO1	-21.9
C=NOC(=O)CCC + methane (C) → C=NOC(=O)CC + ethane (CC)	2.6
C=NOC(=O)CCC#N + chlorine (ClCl) → C=NOC(=O)CC(Cl)C#N + hydrogen chloride (Cl)	-22.4
C=NOC(=O)CCCO + methane (C) → C=NOC(=O)CCC + methanol (CO)	6.7
C=NOC(=O)CCN + chlorine (ClCl) → C=NOC(=O)CC(N)Cl + hydrogen chloride (Cl)	-34.4